## Calculated reaction thermochemistry (isolated molecules, 298.15 K, ±5 kJ/mol)

{"reaction": "COc1cc(OC)c2c(B(O)OC(O)OC)c([N+](=O)[O-])c3c(c2c1)CCO3 + O (water) = COc1cc(OC)c2c(B(O)OC(O)OC)cc3c(c2c1)CCO3 + O[N+](=O)[O-] (nitric acid)", "type": "reverse of the nitration of the aromatic ring with nitric acid", "heat_of_reaction_kj_per_mol": 118}
{"reaction": "COc1cc2c3c(cc(B(O)OC(O)OC)c2c(OC)c1Cl)OCC3 + Cl (hydrogen chloride) = COc1cc(OC)c2c(B(O)OC(O)OC)cc3c(c2c1)CCO3 + ClCl (chlorine)", "type": "reverse of the chlorination of the aromatic ring", "heat_of_reaction_kj_per_mol": 97}
{"reaction": "COc1cc(OCCl)c2c(B(O)OC(O)OC)cc3c(c2c1)CCO3 + Cl (hydrogen chloride) = COc1cc(OC)c2c(B(O)OC(O)OC)cc3c(c2c1)CCO3 + ClCl (chlorine)", "type": "reverse of the chlorination of a saturated carbon", "heat_of_reaction_kj_per_mol": 123}
{"reaction": "COc1cc(OCCl)cc2c3c(cc(B(O)OC(O)OC)c12)OCC3 + Cl (hydrogen chloride) = COc1cc(OC)c2c(B(O)OC(O)OC)cc3c(c2c1)CCO3 + ClCl (chlorine)", "type": "reverse of the chlorination of a saturated carbon", "heat_of_reaction_kj_per_mol": 121}
{"reaction": "COc1cc(N(C)C)c(C)c(OCC(C)[N+](=O)[O-])c1Cl + Cl (hydrogen chloride) = COc1cc(OCC(C)[N+](=O)[O-])c(C)c(N(C)C)c1 + ClCl (chlorine)", "type": "reverse of the chlorination of the aromatic ring", "heat_of_reaction_kj_per_mol": 107}
{"reaction": "COc1cc(OCC(C)[N+](=O)[O-])c(CCl)c(N(C)C)c1 + Cl (hydrogen chloride) = COc1cc(OCC(C)[N+](=O)[O-])c(C)c(N(C)C)c1 + ClCl (chlorine)", "type": "reverse of the chlorination of a saturated carbon", "heat_of_reaction_kj_per_mol": 121}
{"reaction": "COc1cc(OCC(C)N)c(C)c(N(C)C)c1 + 2 O (water) = COc1cc(OCC(C)[N+](=O)[O-])c(C)c(N(C)C)c1 + 3 [H][H] (hydrogen)", "type": "reverse of the reduction of the nitro group with hydrogen", "heat_of_reaction_kj_per_mol": 436}
{"reaction": "CC(C)[N+](=O)[O-] + COc1cc(OC)c(C)c(N(C)C)c1 = COc1cc(OCC(C)[N+](=O)[O-])c(C)c(N(C)C)c1 + C (methane)", "type": "reverse of the exchange of groups with methane", "heat_of_reaction_kj_per_mol": -18}
{"reaction": "COc1cc(S(=O)C=O)c(F)c(F)c1Br + O (water) = COc1cc(SC=O)c(F)c(F)c1Br + OO (hydrogen peroxide)", "type": "reverse of the oxidation of the sulfur atom with hydrogen peroxide", "heat_of_reaction_kj_per_mol": 163}
{"reaction": "O=CSc1cc(OCCl)c(Br)c(F)c1F + Cl (hydrogen chloride) = COc1cc(SC=O)c(F)c(F)c1Br + ClCl (chlorine)", "type": "reverse of the chlorination of a saturated carbon", "heat_of_reaction_kj_per_mol": 122}
{"reaction": "COc1c(Br)c(F)c(F)c(SC=O)c1[N+](=O)[O-] + O (water) = COc1cc(SC=O)c(F)c(F)c1Br + O[N+](=O)[O-] (nitric acid)", "type": "reverse of the nitration of the aromatic ring with nitric acid", "heat_of_reaction_kj_per_mol": 81}
{"reaction": "COc1cc(SC=O)c(F)c(F)c1Cl + Br (hydrogen bromide) = COc1cc(SC=O)c(F)c(F)c1Br + Cl (hydrogen chloride)", "type": "reverse of the exchange of bromine for chlorine", "heat_of_reaction_kj_per_mol": -7}
{"reaction": "COc1cc(Sc2cc(Cl)cc(S(N)(=O)=O)c2)cnc1C(C)C + Cl (hydrogen chloride) = COc1cc(Sc2cccc(S(N)(=O)=O)c2)cnc1C(C)C + ClCl (chlorine)", "type": "reverse of the chlorination of the aromatic ring", "heat_of_reaction_kj_per_mol": 110}
{"reaction": "COc1cc(S(=O)c2cccc(S(N)(=O)=O)c2)cnc1C(C)C + O (water) = COc1cc(Sc2cccc(S(N)(=O)=O)c2)cnc1C(C)C + OO (hydrogen peroxide)", "type": "reverse of the oxidation of the sulfur atom with hydrogen peroxide", "heat_of_reaction_kj_per_mol": 196}
{"reaction": "COc1cc(Sc2cccc(S(N)(=O)=O)c2[N+](=O)[O-])cnc1C(C)C + O (water) = COc1cc(Sc2cccc(S(N)(=O)=O)c2)cnc1C(C)C + O[N+](=O)[O-] (nitric acid)", "type": "reverse of the nitration of the aromatic ring with nitric acid", "heat_of_reaction_kj_per_mol": 90}
{"reaction": "COc1cc(Sc2cccc(S(N)(=O)=O)c2)cnc1C(C)CCl + Cl (hydrogen chloride) = COc1cc(Sc2cccc(S(N)(=O)=O)c2)cnc1C(C)C + ClCl (chlorine)", "type": "reverse of the chlorination of a saturated carbon", "heat_of_reaction_kj_per_mol": 118}